Computed bond dissociation enthalpy by substituent (isolated molecules, 298.15 K, machine-learned potential, ±0.5 kcal/mol)

substituent: molecule; product; bond dissociation enthalpy (kcal/mol)
vinyl: C=CC(C=C)OC=N; [CH]=C + C=C[CH]OC=N; 83.6
4-nitrophenyl: C=CC(OC=N)c1ccc([N+](=O)[O-])cc1; [CH]=C + N=CO[CH]c1ccc([N+](=O)[O-])cc1; 85.6
phenyl: C=CC(OC=N)c1ccccc1; [CH]=C + N=CO[CH]c1ccccc1; 86.9
4-fluorophenyl: C=CC(OC=N)c1ccc(F)cc1; [CH]=C + N=CO[CH]c1ccc(F)cc1; 87.4
propynyl: C=CC(C#CC)OC=N; [CH]=C + CC#C[CH]OC=N; 87.4
4-methylphenyl: C=CC(OC=N)c1ccc(C)cc1; [CH]=C + Cc1ccc([CH]OC=N)cc1; 89.6
dihydroxyboryl: C=CC(OC=N)B(O)O; [CH]=C + N=CO[CH]B(O)O; 91.2
carbamoyl: C=CC(OC=N)C(N)=O; [CH]=C + N=CO[CH]C(N)=O; 92.5
dimethylamino: C=CC(OC=N)N(C)C; [CH]=C + CN(C)[CH]OC=N; 96.4
cyclopropyl: C=CC(OC=N)C1CC1; [CH]=C + N=CO[CH]C1CC1; 96.8
acetamido: C=CC(NC(C)=O)OC=N; [CH]=C + CC(=O)N[CH]OC=N; 97.5
methyl: C=CC(C)OC=N; [CH]=C + C[CH]OC=N; 98.3
isopropyl: C=CC(OC=N)C(C)C; [CH]=C + CC(C)[CH]OC=N; 98.4
tert-butyl: C=CC(OC=N)C(C)(C)C; [CH]=C + CC(C)(C)[CH]OC=N; 98.4
aminomethyl: C=CC(CN)OC=N; [CH]=C + N=CO[CH]CN; 98.7
amino: C=CC(N)OC=N; [CH]=C + N=CO[CH]N; 99.0
hydroxy: C=CC(O)OC=N; [CH]=C + N=CO[CH]O; 99.1
cyanomethyl: C=CC(CC#N)OC=N; [CH]=C + N#CC[CH]OC=N; 100.3
2-hydroxyethyl: C=CC(CCO)OC=N; [CH]=C + N=CO[CH]CCO; 101.0
trifluoromethoxy: C=CC(OC=N)OC(F)(F)F; [CH]=C + N=CO[CH]OC(F)(F)F; 102.1